# Proton affinities, calculated (gas phase, 298.15 K, ±0.5 kcal/mol)

## CC(=O)OC1CCN(N(C)C)C(=O)C1

| ion formed | atom | proton affinity (kcal/mol) |
| --- | --- | --- |
| CC(=O)OC1CCN(N(C)C)C(=[OH+])C1 | O | 227.4 |
| CC(=O)OC1CCN([NH+](C)C)C(=O)C1 | N | 226.7 |
| CC(=[OH+])OC1CCN(N(C)C)C(=O)C1 | O | 197.5 |
| CC(=O)[OH+]C1CCN(N(C)C)C(=O)C1 | O | 178.3 |

## CC(=O)Nc1c(CN)cccc1C(N)=O

| ion formed | atom | proton affinity (kcal/mol) |
| --- | --- | --- |
| CC(=O)Nc1c(C[NH3+])cccc1C(N)=O | N | 238.3 |
| CC(=[OH+])Nc1c(CN)cccc1C(N)=O | O | 232.5 |
| CC(=O)Nc1c(CN)cccc1C(N)=[OH+] | O | 224.8 |

## ClC12CCC1COC2

| ion formed | atom | proton affinity (kcal/mol) |
| --- | --- | --- |
| ClC12CCC1C[OH+]C2 | O | 191.7 |

## CCC(C)CCCO

| ion formed | atom | proton affinity (kcal/mol) |
| --- | --- | --- |
| CCC(C)CCC[OH2+] | O | 191.2 |

## C#Cc1nnc(CC2CCCc3ncncc32)nc1OC

| ion formed | atom | proton affinity (kcal/mol) |
| --- | --- | --- |
| C#Cc1nnc(CC2CCCc3[nH+]cncc32)nc1OC | N | 228.8 |
| C#Cc1nnc(CC2CCCc3nc[nH+]cc32)nc1OC | N | 228.4 |
| C#Cc1n[nH+]c(CC2CCCc3ncncc32)nc1OC | N | 224.5 |
| C#Cc1[nH+]nc(CC2CCCc3ncncc32)nc1OC | N | 219.0 |
| C#Cc1nnc(CC2CCCc3ncncc32)[nH+]c1OC | N | 208.5 |
| C#Cc1nnc(CC2CCCc3ncncc32)nc1[OH+]C | O | 178.8 |

## CSc1cc(O)nc(S(C)(=O)=O)c1

| ion formed | atom | proton affinity (kcal/mol) |
| --- | --- | --- |
| CSc1cc(O)[nH+]c(S(C)(=O)=O)c1 | N | 217.3 |
| CSc1cc(O)nc(S(C)(=O)=[OH+])c1 | O | 202.2 |
| C[SH+]c1cc(O)nc(S(C)(=O)=O)c1 | S | 187.8 |
| CSc1cc([OH2+])nc(S(C)(=O)=O)c1 | O | 171.7 |

## CSc1ccc(C#N)s1

| ion formed | atom | proton affinity (kcal/mol) |
| --- | --- | --- |
| CSc1ccc(C#[NH+])s1 | N | 200.3 |
| C[SH+]c1ccc(C#N)s1 | S | 187.8 |

## CCC1CC1C(N)=O

| ion formed | atom | proton affinity (kcal/mol) |
| --- | --- | --- |
| CCC1CC1C(N)=[OH+] | O | 213.3 |